Computed heats of reaction (gas phase, 298.15 K, ±3 kJ/mol)

reaction: type | reaction enthalpy (kJ/mol)
NCc1ncc(F)cn1 + chlorine, ClCl = NCc1ncc(F)c(Cl)n1 + hydrogen chloride, Cl: chlorination of the aromatic ring | -121
C#CCC#CC + chlorine, ClCl = C#CC(Cl)C#CC + hydrogen chloride, Cl: chlorination of a saturated carbon | -98
CS(=O)(=O)c1ccon1 + chlorine, ClCl = CS(=O)(=O)c1nocc1Cl + hydrogen chloride, Cl: chlorination of the aromatic ring | -92
CC(=N)c1ccncc1 + chlorine, ClCl = N=C(CCl)c1ccncc1 + hydrogen chloride, Cl: chlorination of a saturated carbon | -109
C=NCCCO + chlorine, ClCl = C=NCC(Cl)CO + hydrogen chloride, Cl: chlorination of a saturated carbon | -126
Nc1ncccc1Cl + nitric acid, O[N+](=O)[O-] = Nc1nccc([N+](=O)[O-])c1Cl + water, O: nitration of the aromatic ring with nitric acid | -94